# Computed reaction enthalpies from bond strengths (isolated molecules, 298.15 K, bond dissociation enthalpies in kJ/mol, from a machine-learned potential, ±2 kJ/mol)

COC=CC(C)(C)C + chloromethane, CCl -> COC=C(C)C(C)(C)C + hydrogen chloride, Cl; broken C-H in COC=CC(C)(C)C 457.2, C-Cl in chloromethane, CCl 349.7; formed C-C in COC=C(C)C(C)(C)C 405.4, H-Cl in hydrogen chloride, Cl 431.1; ΔH 806.9 - 836.5 = -29.6 kJ/mol

COC=CC(N)=O + hydrogen peroxide, OO -> COC=CO + NC(=O)O; broken C-C in COC=CC(N)=O 427.2, O-O in hydrogen peroxide, OO 209.5; formed C-O in COC=CO 450.6, C-O in NC(=O)O 457.1; ΔH 636.7 - 907.7 = -271.0 kJ/mol